Calculated bond lengths and angles of c1nc(OC[C@H]2CO[C@H]3CCCCC[C@H]23)co1 (isolated molecules, atoms numbered as in the SMILES, hydrogens last)

bond,length (Å)
C1:N2,1.293
N2:C3,1.382
C3-O4,1.341
O4-C5,1.435
C5-C6,1.510
C6-C7,1.519
C7-O8,1.423
O8-C9,1.434
C9-C10,1.517
C10-C11,1.526
C11-C12,1.530
C12-C13,1.532
C13-C14,1.533
C14-C15,1.525
C3:C16,1.355
C16:O17,1.375
O17:C1,1.339
C15-C6,1.528
C15-C9,1.529

angle,value (degrees)
N2-C1-O17,115.2
C1-N2-C3,103.7
N2-C3-O4,123.4
N2-C3-C16,109.7
O4-C3-C16,126.8
C3-O4-C5,115.5
O4-C5-C6,111.9
C5-C6-C7,114.2
C5-C6-C15,113.2
C7-C6-C15,101.2
C6-C7-O8,105.6
C7-O8-C9,110.0
O8-C9-C10,109.2
O8-C9-C15,106.3